One bond to hydrogen stretched or pressed, calculated positions (Å) and forces (kcal/mol/Å, ±0.2). Atoms in the order of the SMILES, hydrogens last

molecule	bond	relaxed length (Å)	length (Å)	force on H, away from its neighbour (kcal/mol/Å)	energy above the relaxed shape (kcal/mol)
NC[C@H]1CN=NN1	C3–H12	1.089	1.001	85.2	3.4

NC[C@H]1CN=NN1

atom	x (Å)	y (Å)	z (Å)	Fx (kcal/mol/Å)	Fy (kcal/mol/Å)	Fz (kcal/mol/Å)
N1	-0.338	1.877	0.848	0.3	0.0	-0.4
C2	0.191	0.518	0.919	-1.5	-1.2	1.1
C3	0.364	-0.033	-0.490	-54.9	-42.5	41.3
C4	0.642	-1.528	-0.518	-1.1	-0.1	1.1
N5	-0.709	-2.129	-0.663	0.2	-0.3	-0.1
N6	-1.512	-1.254	-1.036	-0.2	0.5	0.0
N7	-0.897	-0.025	-1.227	-1.8	-1.0	-0.6
H8	-0.659	2.188	1.754	0.0	0.0	0.1
H9	0.380	2.524	0.552	-0.1	0.1	0.1
H10	1.145	0.435	1.453	0.1	0.1	0.0
H11	-0.535	-0.103	1.447	0.2	0.3	0.2
H12	1.053	0.493	-0.991	58.6	44.6	-42.9
H13	1.118	-1.915	0.379	0.0	-0.2	0.0
H14	1.228	-1.825	-1.388	0.2	-0.1	-0.4
H15	-1.529	0.731	-0.999	-0.1	-0.1	0.2